Computed bond strengths of COCNC(=O)COC (gas phase, 298.15 K, ±0.02 eV)

bond	radicals formed	bond dissociation enthalpy (eV)
C-O	methyl radical, [CH3] + COCC(=O)NC[O]	3.666
C-O	methoxy radical, C[O] + [CH2]NC(=O)COC	3.569
C-N	[CH2]OC + COCC([NH])=O	4.320
C-N	COC[NH] + COC[C]=O	4.318
C-C	COCN[C]=O + [CH2]OC	3.695
C-O	[CH2]C(=O)NCOC + methoxy radical, C[O]	3.595
C-O	COCNC(=O)C[O] + methyl radical, [CH3]	3.635
C-H	[CH2]OCNC(=O)COC + hydrogen atom, [H]	4.226
C-H	CO[CH]NC(=O)COC + hydrogen atom, [H]	4.103
N-H	COC[N]C(=O)COC + hydrogen atom, [H]	4.877
C-H	CO[CH]C(=O)NCOC + hydrogen atom, [H]	3.856
C-H	[CH2]OCC(=O)NCOC + hydrogen atom, [H]	4.214